## Enthalpies of homolysis of O=C1NC(=O)C(CO)N1, calculated (isolated molecules, 298.15 K, ±2 kJ/mol)

bond: radicals formed; enthalpy of homolysis (kJ/mol)
C-C: O=C1[CH]NC(=O)N1 + [CH2]O; 311
C-H: O=C1N[C](CO)C(=O)N1 + [H]; 356
C-H: O=C1NC(=O)C([CH]O)N1 + [H]; 399
C-O: [CH2]C1NC(=O)NC1=O + [OH]; 403
O-H: [O]CC1NC(=O)NC1=O + [H]; 447
N-H: O=C1[N]C(CO)C(=O)N1 + [H]; 452
N-H: O=C1[N]C(=O)C(CO)N1 + [H]; 505